Vibrations of N#CC[C@H](CO)OP(=O)(O)O, C4H8NO5P (computed, isolated molecules, harmonic):

Vibrational wavenumbers, cm⁻¹: 42, 72, 128, 135, 186, 201, 220, 233, 279, 332, 363, 374, 415, 440, 460, 467, 482, 567, 666, 679, 748, 857, 892, 926, 962, 990, 1017, 1062, 1103, 1112, 1121, 1153, 1245, 1276, 1298, 1309, 1362, 1406, 1436, 1464, 1474, 1497, 2296, 3028, 3077, 3078, 3099, 3132, 3677, 3718, 3863
Zero-point energy: 3.807 eV
Entropy at 298.15 K (vibrations below 60 cm^-1 counted as 60): 443.9 J/(mol K)
Rotational constants (GHz): 1.231, 0.951, 0.682